Calculated deprotonation enthalpies (gas phase, 298.15 K, ±1.9 kJ/mol):

Nc1nncc(F)n1:

{"ion_formed": "[NH-]c1nncc(F)n1", "atom": "N", "deprotonation_enthalpy_kj_per_mol": 1453}

Nc1nnccc1S:

{"ion_formed": "Nc1nnccc1[S-]", "atom": "S", "deprotonation_enthalpy_kj_per_mol": 1353}
{"ion_formed": "[NH-]c1nnccc1S", "atom": "N", "deprotonation_enthalpy_kj_per_mol": 1450}

Nc1nncnc1NO:

{"ion_formed": "Nc1nncnc1[N-]O", "atom": "N", "deprotonation_enthalpy_kj_per_mol": 1370}
{"ion_formed": "Nc1nncnc1N[O-]", "atom": "O", "deprotonation_enthalpy_kj_per_mol": 1410}
{"ion_formed": "[NH-]c1nncnc1NO", "atom": "N", "deprotonation_enthalpy_kj_per_mol": 1427}

Nc1nncnc1O:

{"ion_formed": "Nc1nncnc1[O-]", "atom": "O", "deprotonation_enthalpy_kj_per_mol": 1370}
{"ion_formed": "[NH-]c1nncnc1O", "atom": "N", "deprotonation_enthalpy_kj_per_mol": 1430}